One bond to hydrogen stretched or pressed: computed positions (Å) and forces (eV/Å, ±0.009); atoms in the order of the SMILES, hydrogens last

molecule,bond,relaxed length (Å),length (Å),"force on H, away from its neighbour (eV/Å)",energy above the relaxed shape (eV)
CC(=O)CC/C(O)=C\c1ccccc1,C1–H15,1.089,1.416,-4.530,0.999

CC(=O)CC/C(O)=C\c1ccccc1

atom,x (Å),y (Å),z (Å),Fx (eV/Å),Fy (eV/Å),Fz (eV/Å)
C1,3.293,2.148,-2.229,-1.884,2.958,0.961
C2,2.871,0.975,-1.390,-0.311,0.236,0.128
O3,3.691,0.260,-0.846,0.094,0.054,-0.068
C4,1.385,0.728,-1.276,-0.019,-0.018,0.010
C5,0.995,-0.616,-0.657,0.024,-0.020,-0.019
C6,1.097,-0.677,0.837,0.010,0.007,0.027
O7,2.356,-0.749,1.347,-0.025,0.001,0.003
C8,0.063,-0.733,1.692,0.008,0.001,-0.007
C9,-1.366,-0.689,1.356,0.012,0.004,0.012
C10,-2.249,-1.532,2.042,-0.012,-0.016,0.004
C11,-3.610,-1.525,1.768,-0.010,-0.016,0.015
C12,-4.126,-0.666,0.802,-0.013,0.000,-0.011
C13,-3.268,0.195,0.129,-0.001,-0.001,0.004
C14,-1.906,0.189,0.410,-0.004,0.003,-0.005
H15,2.559,3.303,-1.867,2.342,-3.701,-1.157
H16,4.357,2.325,-2.114,-0.080,0.246,0.095
H17,3.068,1.937,-3.275,-0.169,0.247,0.048
H18,0.965,1.559,-0.702,0.019,-0.011,-0.017
H19,0.963,0.820,-2.281,0.001,0.012,-0.001
H20,-0.025,-0.852,-0.946,-0.008,-0.002,-0.006
H21,1.641,-1.395,-1.071,-0.008,0.001,-0.002
H22,2.987,-0.589,0.629,0.008,-0.008,0.003
H23,0.314,-0.874,2.737,0.002,0.002,-0.004
H24,-1.855,-2.206,2.792,-0.001,0.011,-0.010
H25,-4.269,-2.193,2.306,0.009,0.016,-0.009
H26,-5.186,-0.659,0.587,0.013,-0.001,0.005
H27,-3.659,0.885,-0.606,0.002,-0.003,0.003
H28,-1.259,0.898,-0.089,0.001,0.002,-0.005